A relaxed molecule: computed positions (pm); atoms in no particular order

atom,x (pm),y (pm),z (pm)
H1,171.5,16.0,95.9
C2,-234.2,-99.3,78.0
H3,322.1,192.8,185.2
C4,-201.5,-141.0,-50.7
N5,232.7,-127.2,-109.8
O6,-246.2,-255.8,-108.2
H7,411.6,196.2,24.4
C8,-118.0,-61.8,-129.8
C9,319.0,181.5,77.8
C10,-65.9,56.2,-79.8
H11,206.1,256.3,-92.6
H12,-283.1,-370.7,60.7
H13,102.6,369.9,137.0
H14,-106.8,275.1,175.9
C15,-40.7,222.8,107.7
C16,275.3,1.9,-98.0
H17,-208.1,52.3,226.4
H18,-299.8,-157.5,140.8
C19,192.2,218.5,8.0
H20,-2.7,116.9,-143.0
C21,80.7,275.9,87.5
H22,250.0,-171.8,-198.1
H23,-423.9,-283.3,-4.5
H24,-356.8,-422.4,-92.5
C25,-332.4,-336.8,-30.5
O26,347.9,54.4,-180.6
C27,229.0,72.8,24.4
H28,152.1,-157.0,-57.8
C29,-95.2,98.9,50.4
H30,-96.0,-94.2,-230.6
C31,-181.7,20.3,126.4

Bonds of each atom but hydrogen, with their lengths:
C2: C4 139.2, H18 107.9, C31 139.3
C4: C2 139.2, O6 136.0, C8 139.6
N5: C16 136.5, H22 100.4, H28 100.4
O6: C4 136.0, C25 141.5
C8: C4 139.6, C10 138.3, H30 108.1
C9: H3 108.0, H7 107.9, C19 149.4, C27 150.9
C10: C8 138.3, H20 108.0, C29 140.1
C15: H14 108.4, C21 134.0, C29 147.0
C16: N5 136.5, O26 121.9, C27 148.8
C19: C9 149.4, H11 108.4, C21 148.5, C27 151.2
C21: H13 108.5, C15 134.0, C19 148.5
C25: O6 141.5, H12 109.1, H23 109.1, H24 108.5
O26: C16 121.9
C27: H1 107.9, C9 150.9, C16 148.8, C19 151.2
C29: C10 140.1, C15 147.0, C31 139.4
C31: C2 139.3, H17 108.3, C29 139.4

Double bonds: C15=C21, C16=O26
Aromatic bonds: C2:C4, C2:C31, C4:C8, C8:C10, C10:C29, C29:C31

SMILES: COc1ccc(/C=C\[C@H]2C[C@@H]2C(N)=O)cc1

Atoms in the order of the SMILES: C25, O6, C4, C8, C10, C29, C15, C21, C19, C9, C27, C16, N5, O26, C31, C2